Electron affinities of radicals, calculated (gas phase, 298.15 K, machine-learned potential, ±2 kJ/mol):

radical                          anion                             electron affinity (kJ/mol)
O=C(Oc1ccccc1)C1CCCC2[N]CCC2CC1  O=C(Oc1ccccc1)C1CCCC2[N-]CCC2CC1  90
NC(=O)[CH]NCCc1ccccc1            NC(=O)[CH-]NCCc1ccccc1            111
NC(=O)C[N]CCc1ccccc1             NC(=O)C[N-]CCc1ccccc1             151
CC(=O)NCOC(=O)[C](O)C(C)C        CC(=O)NCOC(=O)[C-](O)C(C)C        165
O=C(Oc1ccccc1)[C]1CCCC2NCCC2CC1  O=C(Oc1ccccc1)[C-]1CCCC2NCCC2CC1  181
CCc1cscc1[O]                     CCc1cscc1[O-]                     194
[CH2]C(=O)NCOC(=O)C(O)C(C)C      [CH2-]C(=O)NCOC(=O)C(O)C(C)C      205
CC(=O)NCOC(=O)C([O])C(C)C        CC(=O)NCOC(=O)C([O-])C(C)C        250
[NH]C(=O)CNCCc1ccccc1            [NH-]C(=O)CNCCc1ccccc1            307
CC(=O)[N]COC(=O)C(O)C(C)C        CC(=O)[N-]COC(=O)C(O)C(C)C        328
[NH]C(=O)c1ccncc1[N+](=O)[O-]    [NH-]C(=O)c1ccncc1[N+](=O)[O-]    354